Bond dissociation enthalpy by substituent, calculated (isolated molecules, 298.15 K, ±2 kJ/mol)

| substituent | molecule | product | bond dissociation enthalpy (kJ/mol) |
| --- | --- | --- | --- |
| H | COC(=O)c1cccc(-c2ccccc2)c1 | [CH3] + [O]C(=O)c1cccc(-c2ccccc2)c1 | 366.1 |
| methyl | CCOC(=O)c1cccc(-c2ccccc2)c1 | [CH2]C + [O]C(=O)c1cccc(-c2ccccc2)c1 | 374.6 |
| aminomethyl | NCCOC(=O)c1cccc(-c2ccccc2)c1 | [CH2]CN + [O]C(=O)c1cccc(-c2ccccc2)c1 | 378.0 |
| bromo | O=C(OCBr)c1cccc(-c2ccccc2)c1 | [O]C(=O)c1cccc(-c2ccccc2)c1 + [CH2]Br | 362.4 |
| amino | NCOC(=O)c1cccc(-c2ccccc2)c1 | [CH2]N + [O]C(=O)c1cccc(-c2ccccc2)c1 | 370.8 |

| substituent | molecule | product | bond dissociation enthalpy (kJ/mol) |
| --- | --- | --- | --- |
| aminomethyl | COC(O)(S)CCN | [CH2]OC(O)(S)CCN + [H] | 410.1 |
| cyclopropyl | COC(O)(S)CC1CC1 | [CH2]OC(O)(S)CC1CC1 + [H] | 407.8 |
| ethyl | CCCC(O)(S)OC | [CH2]OC(O)(S)CCC + [H] | 410.7 |
| cyclobutyl | COC(O)(S)CC1CCC1 | [CH2]OC(O)(S)CC1CCC1 + [H] | 408.2 |
| propargyl | C#CCCC(O)(S)OC | C#CCCC(O)(S)O[CH2] + [H] | 409.3 |

| substituent | molecule | product | bond dissociation enthalpy (kJ/mol) |
| --- | --- | --- | --- |
| chloro | COCC(=O)c1cccc(Cl)c1 | COCC(=O)c1c[c]cc(Cl)c1 + [H] | 472.6 |
| carboxy | COCC(=O)c1cccc(C(=O)O)c1 | COCC(=O)c1c[c]cc(C(=O)O)c1 + [H] | 473.6 |
| formyl | COCC(=O)c1cccc(C=O)c1 | COCC(=O)c1c[c]cc(C=O)c1 + [H] | 472.9 |
| ethynyl | C#Cc1cccc(C(=O)COC)c1 | C#Cc1c[c]cc(C(=O)COC)c1 + [H] | 472.6 |
| acetoxy | COCC(=O)c1cccc(OC(C)=O)c1 | COCC(=O)c1c[c]cc(OC(C)=O)c1 + [H] | 472.8 |